## Bond strengths of NCN1CCOCC1 (calculated, isolated molecules, 298.15 K, ±0.5 kcal/mol)

bond  radicals formed                        bond dissociation enthalpy (kcal/mol)
N-H   [NH]CN1CCOCC1 + hydrogen atom ([H])    100.7
C-H   NCN1C[CH]OCC1 + hydrogen atom ([H])    97.0
C-H   NCN1[CH]COCC1 + hydrogen atom ([H])    93.3
C-H   N[CH]N1CCOCC1 + hydrogen atom ([H])    92.5
C-N   amino radical ([NH2]) + [CH2]N1CCOCC1  81.0
C-N   [CH2]N + C1COCC[N]1                    76.5